A distorted molecule: computed positions (Å) and forces (kJ/mol/Å, ±0.9); atoms in the order of the SMILES, hydrogens last

COC(=O)C1C=COC=C1:

Energy above the relaxed shape: 31.9 kJ/mol

{"atoms": ["C", "O", "C", "O", "C", "C", "C", "O", "C", "C", "H", "H", "H", "H", "H", "H", "H", "H"],
 "positions": [[0.305, 3.128, -0.423], [0.301, 1.807, 0.244], [-0.495, 0.953, -0.157], [-1.279, 1.138, -1.05], [-0.357, -0.332, 0.646], [-1.277, -1.392, 0.122], [-0.837, -2.572, -0.303], [0.473, -2.969, -0.311], [1.366, -2.055, 0.17], [1.056, -0.845, 0.627], [0.501, 2.974, -1.481], [-0.678, 3.576, -0.306], [1.069, 3.755, 0.022], [-0.628, -0.053, 1.671], [-2.334, -1.189, 0.059], [-1.477, -3.346, -0.694], [2.371, -2.443, 0.145], [1.851, -0.212, 0.987]],
 "forces": [[-47.7, -86.1, -6.0], [407.3, 484.5, 180.4], [-273.5, -294.1, -136.5], [-78.3, -25.4, -67.1], [-16.2, -31.3, -4.6], [4.6, -0.9, 3.9], [-1.5, -0.9, -0.3], [4.0, 2.1, 2.4], [-0.1, -4.9, -2.2], [-4.2, 2.5, 0.4], [-1.3, -0.2, 4.0], [4.3, -4.5, 0.2], [5.1, -38.4, 25.2], [-1.0, -0.9, 1.0], [-1.7, 0.6, -0.7], [-0.9, -0.7, -0.5], [0.0, -0.3, -0.4], [1.2, -1.0, 0.6]]}